## Reaction enthalpies from bond strengths (computed, isolated molecules, 298.15 K, bond dissociation enthalpies in kcal/mol, from a machine-learned potential, ±0.5 kcal/mol)

C=C(C)C(=O)C(=O)O + hydrogen ([H][H]) -> C=C(C)C(=O)C=O + water (O): ΔH 5.1 kcal/mol
  broken: C-O in C=C(C)C(=O)C(=O)O 105.8, H-H in hydrogen ([H][H]) 104.1
  formed: C-H in C=C(C)C(=O)C=O 86.2, O-H in water (O) 118.6